# Computed proton affinities (isolated molecules, 298.15 K, ±2 kJ/mol)

## C=Cc1cccnc1OC

ion formed	atom	proton affinity (kJ/mol)
C=Cc1ccc[nH+]c1OC	N	928.2
C=Cc1cccnc1[OH+]C	O	790.4

## NCOC(=O)OCOc1ccccc1

ion formed	atom	proton affinity (kJ/mol)
[NH3+]COC(=O)OCOc1ccccc1	N	887.2
NCOC(=[OH+])OCOc1ccccc1	O	865.1

## CC(=O)NC1CCCC1C

ion formed	atom	proton affinity (kJ/mol)
CC(=[OH+])NC1CCCC1C	O	913.0

## CN(C)Cc1nnsn1

ion formed	atom	proton affinity (kJ/mol)
C[NH+](C)Cc1nnsn1	N	935.3
CN(C)Cc1nsn[nH+]1	N	875.2
CN(C)Cc1nns[nH+]1	N	833.7
CN(C)Cc1n[nH+]sn1	N	810.9